Tautomers, calculated (gas phase, 298.15 K, machine-learned potential, ±0.3 kcal/mol)

tautomer A,tautomer B,ΔH (A to B) (kcal/mol),ΔG (A to B) (kcal/mol),B at equilibrium (%)
C=CCC(=O)Br,C=CC=C(O)Br,14.5,14.3,<1